Calculated bond lengths and angles (gas phase, atoms numbered as in the SMILES, hydrogens last)

**N#C/C=N/OC(=O)CC(F)F**

bond	length (Å)
N1#C2	1.157
C2-C3	1.432
C3=N4	1.278
N4-O5	1.398
O5-C6	1.380
C6=O7	1.189
C6-C8	1.504
C8-C9	1.507
C9-F10	1.357
C9-F11	1.356

angle	value (degrees)
N1-C2-C3	176.6
C2-C3-N4	117.6
C3-N4-O5	108.3
N4-O5-C6	112.0
O5-C6-O7	125.0
O5-C6-C8	108.7
O7-C6-C8	126.4
C6-C8-C9	110.6
C8-C9-F10	109.3
C8-C9-F11	109.0
F10-C9-F11	107.3

**N#C/C=N\OC(=O)CC(F)F**

bond	length (Å)
N1#C2	1.157
C2-C3	1.435
C3=N4	1.279
N4-O5	1.394
O5-C6	1.381
C6=O7	1.189
C6-C8	1.504
C8-C9	1.507
C9-F10	1.357
C9-F11	1.356

angle	value (degrees)
N1-C2-C3	178.2
C2-C3-N4	125.0
C3-N4-O5	110.0
N4-O5-C6	112.1
O5-C6-O7	124.9
O5-C6-C8	108.5
O7-C6-C8	126.6
C6-C8-C9	110.7
C8-C9-F10	109.4
C8-C9-F11	109.0
F10-C9-F11	107.4

**CC(=O)O[C@H]1CCC[C@@H](S)O1**

bond	length (Å)
C1-C2	1.497
C2=O3	1.200
C2-O4	1.360
O4-C5	1.408
C5-C6	1.508
C6-C7	1.527
C7-C8	1.527
C8-C9	1.521
C9-S10	1.799
C9-O11	1.419
O11-C5	1.411

angle	value (degrees)
C1-C2-O3	125.9
C1-C2-O4	110.4
O3-C2-O4	123.7
C2-O4-C5	115.5
O4-C5-C6	109.2
O4-C5-O11	106.2
C6-C5-O11	110.7
C5-C6-C7	108.6
C6-C7-C8	110.7
C7-C8-C9	109.8
C8-C9-S10	109.4
C8-C9-O11	110.5
S10-C9-O11	108.8
C9-O11-C5	110.7

**COC(CC#N)(CCF)OC**

bond	length (Å)
C1-O2	1.420
O2-C3	1.401
C3-C4	1.535
C4-C5	1.459
C5#N6	1.156
C3-C7	1.526
C7-C8	1.509
C8-F9	1.393
C3-O10	1.410
O10-C11	1.419

angle	value (degrees)
C1-O2-C3	115.8
O2-C3-C4	112.6
O2-C3-C7	104.1
O2-C3-O10	111.8
C4-C3-C7	113.0
C4-C3-O10	102.7
C7-C3-O10	113.0
C3-C4-C5	112.0
C4-C5-N6	178.9
C3-C7-C8	115.1
C7-C8-F9	110.6
C3-O10-C11	115.1